**Torsional profiles of O=C(Cl)C[C@@H]1CO1 (computed, isolated molecules, the rest relaxed at each angle, atoms numbered as in the SMILES, hydrogens last, ±0.1 kcal/mol)**

| O1-C2-C4-C5 angle (degrees) | relative energy (kcal/mol) |
| --- | --- |
| -165 | 1.7 |
| -150 | 1.3 |
| -135 | 0.9 |
| -120 | 0.7 |
| -105 | 0.6 |
| -90 | 0.7 |
| -75 | 1.0 |
| -60 | 1.3 |
| -45 | 1.2 |
| -30 | 0.7 |
| -15 | 0.2 |
| 0 | 0.0 |
| 15 | 0.3 |
| 30 | 0.9 |
| 45 | 1.5 |
| 60 | 1.7 |
| 75 | 1.4 |
| 90 | 1.0 |
| 105 | 0.6 |
| 120 | 0.6 |
| 135 | 0.9 |
| 150 | 1.3 |
| 165 | 1.7 |
| 180 | 1.8 |